Proton affinities of C=CC(OC=CC(C)C)C(=C)C (calculated, gas phase, 298.15 K, ±2 kJ/mol)

ion formed                 atom  proton affinity (kJ/mol)
C=CC([OH+]C=CC(C)C)C(=C)C  O     830